Calculated conformers of COC/N=C/CC1CC1 (isolated molecules, atoms numbered as in the SMILES, hydrogens last, ±0.1 kcal/mol):

conformer,shape,energy above the lowest (kcal/mol)
1,C1-O2-C3-N4 -68°; O2-C3-N4-C5 -129°; N4-C5-C6-C7 -121°; C5-C6-C7-C8 151°,0.00
2,C1-O2-C3-N4 69°; O2-C3-N4-C5 127°; N4-C5-C6-C7 -117°; C5-C6-C7-C8 150°,0.00
3,C1-O2-C3-N4 -66°; O2-C3-N4-C5 -125°; N4-C5-C6-C7 -2°; C5-C6-C7-C8 -157°,0.22
4,C1-O2-C3-N4 68°; O2-C3-N4-C5 129°; N4-C5-C6-C7 -3°; C5-C6-C7-C8 -87°,0.26
5,C1-O2-C3-N4 -180°; O2-C3-N4-C5 2°; N4-C5-C6-C7 105°; C5-C6-C7-C8 25°,0.50